## Computed electron affinities of radicals (gas phase, 298.15 K, ±0.5 kcal/mol)

radical	anion	electron affinity (kcal/mol)
NCC1C[C](C=O)CO1	NCC1C[C-](C=O)CO1	46.0
[NH]CC1CC(Cc2ccccc2)CO1	[NH-]CC1CC(Cc2ccccc2)CO1	22.4
[NH]CC1CC(Cl)CO1	[NH-]CC1CC(Cl)CO1	28.1
[NH]CC1CC(F)CO1	[NH-]CC1CC(F)CO1	26.1
[NH]CC1CC(N)CO1	[NH-]CC1CC(N)CO1	28.4
[NH]C1COC(CN)C1	[NH-]C1COC(CN)C1	25.8
NCC1CC([O])CO1	NCC1CC([O-])CO1	56.0